Calculated reaction thermochemistry (isolated molecules, 298.15 K, ±3 kJ/mol)

reaction: reaction enthalpy (kJ/mol) | Gibbs energy of reaction (kJ/mol)
- O=C([SiH3])CCC(=O)c1ccc(Cl)cc1 + C#N ⇌ N#CC(O)(CCC(=O)[SiH3])c1ccc(Cl)cc1: -34.7 | 12.3
- O=C([SiH3])CCC(=O)c1ccc(Cl)cc1 + ClCl ⇌ O=C([SiH3])CCC(=O)c1ccc(Cl)c(Cl)c1 + Cl: -111.7 | -110.7
- O=C([SiH3])CCC(=O)c1ccc(Cl)cc1 + C ⇌ CCCC(=O)[SiH3] + O=Cc1ccc(Cl)cc1: 43.0 | 26.6
- O=C([SiH3])CCC(=O)c1ccc(Cl)cc1 + [H][H] ⇌ O=C(CCC(O)[SiH3])c1ccc(Cl)cc1: -70.2 | -32.2
- O=CC(=O)CCC(=O)C(=O)O + O ⇌ O=CC(=O)CCC(O)(O)C(=O)O: -26.6 | 22.9
- O=CC(=O)CCC(=O)C(=O)O ⇌ O=CCCC(=O)C=O + O=C=O: -28.2 | -74.4
- O=CC(=O)CCC(=O)C(=O)O + ClCl ⇌ O=CC(=O)CC(Cl)C(=O)C(=O)O + Cl: -101.8 | -99.3
- O=CC(=O)CCC(=O)C(=O)O + C#N ⇌ N#CC(O)(C=O)CCC(=O)C(=O)O: -44.3 | 3.6
- O=CC(=O)CCC(=O)CC(=O)O + ClCl ⇌ O=CC(=O)CCC(=O)C(Cl)C(=O)O + Cl: -94.4 | -90.8
- O=CC(=O)CCC(=O)CC(=O)O + CO ⇌ COC(O)C(=O)CCC(=O)CC(=O)O: -66.4 | -8.9
- O=CC(=O)CCC(=O)CC(=O)O + C#N ⇌ N#CC(O)C(=O)CCC(=O)CC(=O)O: -70.7 | -21.6
- O=CC(=O)CCC(=O)CC(=O)O + NO ⇌ O=CC(CCC(=O)CC(=O)O)=NO + O: -63.3 | -49.6
- O=CC(=O)CCC(=O)Cl + CN ⇌ CN=CC(=O)CCC(=O)Cl + O: -41.0 | -34.4
- O=CC(=O)CCC(=O)Cl + O ⇌ O=CC(O)(O)CCC(=O)Cl: -34.8 | 16.1
- O=CC(=O)CCC(=O)Cl + O ⇌ O=CC(=O)CCC(=O)O + Cl: -41.5 | -38.5
- O=CC(=O)CCC(=O)Cl + C#N ⇌ N#CC(O)C(=O)CCC(=O)Cl: -70.9 | -23.0
- O=CCCC(=O)B(O)O + ClCl ⇌ O=CCC(Cl)C(=O)B(O)O + Cl: -115.1 | -114.7
- O=CCCC(=O)B(O)O + C ⇌ C=O + CCCC(=O)B(O)O: 45.0 | 35.4
- O=CCCC(=O)B(O)O + CO ⇌ COC(O)CCC(=O)B(O)O: -57.5 | -3.6
- O=CCCC(=O)B(O)O + ClCl ⇌ O=CC(Cl)CC(=O)B(O)O + Cl: -120.1 | -119.2
- O=CCCC(=O)Br + ClCl ⇌ O=CCC(Cl)C(=O)Br + Cl: -100.4 | -97.2
- O=CCCC(=O)Br + ClCl ⇌ O=CC(Cl)CC(=O)Br + Cl: -108.6 | -106.4
- O=CCCC(=O)Br + CN ⇌ CN=CCCC(=O)Br + O: -22.0 | -15.0
- O=CCCC(=O)Br + [H][H] ⇌ O=C(Br)CCCO: -72.3 | -36.9